Conformers of CN(C)[C@H]1SC[C@H]2CC[C@H]2[C@@]1(C)C=O, calculated (gas phase, atoms numbered as in the SMILES, hydrogens last, ±0.4 kJ/mol)

| conformer | shape | ΔE (kJ/mol) |
| --- | --- | --- |
| 1 | C1-N2-C4-S5 63°; C10-C11-C13-O14 -88° | 0.00 |
| 2 | C1-N2-C4-S5 -60°; C10-C11-C13-O14 -91° | 0.69 |
| 3 | C1-N2-C4-S5 65°; C10-C11-C13-O14 -13° | 4.31 |
| 4 | C1-N2-C4-S5 -56°; C10-C11-C13-O14 7° | 8.29 |
| 5 | C1-N2-C4-S5 -172°; C10-C11-C13-O14 176° | 8.79 |